## Deprotonation enthalpies, computed (gas phase, 298.15 K, ±2 kJ/mol)

### CC(=O)N1CCC(C(=O)O)C1

ion formed                  atom  deprotonation enthalpy (kJ/mol)
CC(=O)N1CCC(C(=O)[O-])C1    O     1403
CC(=O)N1CC[C-](C(=O)O)C1    C     1497
[CH2-]C(=O)N1CCC(C(=O)O)C1  C     1521

### COC(=O)C1CCC(C)CC1

ion formed             atom  deprotonation enthalpy (kJ/mol)
COC(=O)[C-]1CCC(C)CC1  C     1553

### O=P(O)(O)Oc1cccc(-c2ccc(F)cc2)c1

ion formed                           atom  deprotonation enthalpy (kJ/mol)
O=P([O-])(O)Oc1cccc(-c2ccc(F)cc2)c1  O     1336

### CCC(O)OC

ion formed   atom  deprotonation enthalpy (kJ/mol)
CCC([O-])OC  O     1528

### NCC=CC(F)C=O

ion formed        atom  deprotonation enthalpy (kJ/mol)
NCC=C[C-](F)C=O   C     1445
[NH-]CC=CC(F)C=O  N     1611